**Calculated acidities of C#Cc1cccc(NCC=C)c1 (isolated molecules, 298.15 K, machine-learned potential, ±0.5 kcal/mol)**

ion formed,atom,deprotonation enthalpy (kcal/mol)
C#Cc1cccc([N-]CC=C)c1,N,357.7
[C-]#Cc1cccc(NCC=C)c1,C,372.3